Conformers, computed (gas phase, atoms numbered as in the SMILES, hydrogens last, from a machine-learned potential, ±0.004 eV):

Nc1cccc(/C=C/[C@H]2CCCN[C@H]3CO[C@@H](CCO)C[C@H]23)c1

conformer	shape	energy above the lowest (eV)
1	H24-N1-C2-C3 26°; C5-C6-C7-C8 15°; C7-C8-C9-C10 118°; O16-C17-C18-C19 -40°; C17-C18-C19-O20 -47°; N13 on C14 equatorial; C18 on C17 axial; C9 on C22 equatorial	0.000
2	H24-N1-C2-C3 -26°; C5-C6-C7-C8 -15°; C7-C8-C9-C10 -112°; O16-C17-C18-C19 -59°; C17-C18-C19-O20 68°; N13 on C14 equatorial; C18 on C17 axial; C9 on C22 equatorial; hydrogen bond O20-H···O16 2.01 Å	0.010
3	H24-N1-C2-C3 157°; C5-C6-C7-C8 -166°; C7-C8-C9-C10 -111°; O16-C17-C18-C19 -59°; C17-C18-C19-O20 68°; N13 on C14 equatorial; C18 on C17 axial; C9 on C22 equatorial; hydrogen bond O20-H···O16 2.01 Å	0.013
4	H24-N1-C2-C3 -27°; C5-C6-C7-C8 4°; C7-C8-C9-C10 104°; O16-C17-C18-C19 -62°; C17-C18-C19-O20 71°; hydrogen bond O20-H···O16 1.97 Å	0.110
5	H24-N1-C2-C3 155°; C5-C6-C7-C8 -165°; C7-C8-C9-C10 -26°; O16-C17-C18-C19 -179°; C17-C18-C19-O20 54°; N13 on C14 equatorial; C18 on C17 axial; C9 on C22 equatorial	0.139

Nc1cccc(/C=N/O)c1NS(=O)(=O)[C@]1(S(N)(=O)=O)SCC[C@H]1Cl

conformer	shape	energy above the lowest (eV)
1	H25-N1-C2-C3 140°; C5-C6-C7-N8 157°; C7-N8-O9-H31 -164°; C6-C10-N11-S12 -121°; C10-N11-S12-O13 -151°; hydrogen bond N1-H···O14 2.03 Å; hydrogen bond N11-H···N8 1.93 Å; hydrogen bond N17-H···O13 2.10 Å	0.000
2	H25-N1-C2-C3 141°; C5-C6-C7-N8 -23°; C7-N8-O9-H31 178°; C6-C10-N11-S12 -62°; C10-N11-S12-O13 166°; hydrogen bond N1-H···O19 1.99 Å; hydrogen bond N17-H···O13 2.20 Å	0.035
3	H25-N1-C2-C3 21°; C5-C6-C7-N8 -16°; C7-N8-O9-H31 178°; C6-C10-N11-S12 -71°; C10-N11-S12-O13 160°; hydrogen bond N1-H···O18 2.00 Å; hydrogen bond N11-H···O18 2.26 Å; hydrogen bond N17-H···O13 2.02 Å	0.066
4	H25-N1-C2-C3 13°; C5-C6-C7-N8 14°; C7-N8-O9-H31 -179°; C6-C10-N11-S12 -97°; C10-N11-S12-O13 76°; hydrogen bond N1-H···O14 2.06 Å; hydrogen bond N11-H···O19 2.00 Å; hydrogen bond N17-H···O13 2.20 Å	0.088
5	H25-N1-C2-C3 -18°; C5-C6-C7-N8 -158°; C7-N8-O9-H31 176°; C6-C10-N11-S12 127°; C10-N11-S12-O13 -170°; hydrogen bond N1-H···O14 1.85 Å; hydrogen bond N11-H···N8 1.86 Å; hydrogen bond N17-H···O13 2.19 Å	0.123

Nc1cccc(/C=N/O)c1NS(=O)(=O)[C@]1(S(N)(=O)=O)SCC[C@@H]1Cl

conformer	shape	energy above the lowest (eV)
1	H25-N1-C2-C3 28°; C5-C6-C7-N8 -7°; C7-N8-O9-H31 180°; C6-C10-N11-S12 -86°; C10-N11-S12-O13 -60°; hydrogen bond N11-H···O19 1.94 Å; hydrogen bond N17-H···O14 2.22 Å	0.000
2	H25-N1-C2-C3 30°; C5-C6-C7-N8 160°; C7-N8-O9-H31 -172°; C6-C10-N11-S12 -91°; C10-N11-S12-O13 -39°; hydrogen bond N11-H···N8 2.00 Å; hydrogen bond N17-H···O13 2.13 Å	0.025
3	H25-N1-C2-C3 -167°; C5-C6-C7-N8 -18°; C7-N8-O9-H31 -180°; C6-C10-N11-S12 86°; C10-N11-S12-O13 -80°; hydrogen bond N1-H···O19 1.97 Å; hydrogen bond N17-H···O14 2.06 Å	0.038
4	H25-N1-C2-C3 23°; C5-C6-C7-N8 164°; C7-N8-O9-H31 -149°; C6-C10-N11-S12 -93°; C10-N11-S12-O13 -73°; hydrogen bond N1-H···O13 2.19 Å; hydrogen bond O9-H···O19 2.05 Å; hydrogen bond N11-H···N8 2.02 Å; hydrogen bond N17-H···N8 2.29 Å	0.124
5	H25-N1-C2-C3 128°; C5-C6-C7-N8 -9°; C7-N8-O9-H31 179°; C6-C10-N11-S12 -93°; C10-N11-S12-O13 -69°; hydrogen bond N1-H···O13 2.12 Å; hydrogen bond N17-H···O14 2.21 Å	0.126

Nc1cccc(/C=N\O)c1NS(=O)(=O)[C@]1(S(N)(=O)=O)SCC[C@H]1Cl

conformer	shape	energy above the lowest (eV)
1	H25-N1-C2-C3 -153°; C5-C6-C7-N8 130°; C7-N8-O9-H31 175°; C6-C10-N11-S12 -83°; C10-N11-S12-O13 -40°; hydrogen bond N11-H···O9 1.91 Å; hydrogen bond N11-H···O19 2.17 Å; hydrogen bond N17-H···O14 2.19 Å	0.000
2	H25-N1-C2-C3 -160°; C5-C6-C7-N8 129°; C7-N8-O9-H31 171°; C6-C10-N11-S12 -114°; C10-N11-S12-O13 -137°; hydrogen bond N11-H···O9 1.94 Å; hydrogen bond N11-H···O18 2.11 Å; hydrogen bond N17-H···O13 2.10 Å	0.112
3	H25-N1-C2-C3 -171°; C5-C6-C7-N8 -129°; C7-N8-O9-H31 176°; C6-C10-N11-S12 81°; C10-N11-S12-O13 -78°; hydrogen bond N1-H···O19 2.04 Å; hydrogen bond N11-H···O9 1.89 Å; hydrogen bond N17-H···O14 2.21 Å	0.156
4	H25-N1-C2-C3 152°; C5-C6-C7-N8 130°; C7-N8-O9-H31 -178°; C6-C10-N11-S12 -116°; C10-N11-S12-O13 171°; hydrogen bond N1-H···O14 1.91 Å; hydrogen bond N11-H···O9 1.86 Å; hydrogen bond N17-H···O13 2.21 Å	0.228